Calculated electron affinities of radicals (isolated molecules, 298.15 K, from a machine-learned potential, ±0.6 kcal/mol)

| radical | anion | electron affinity (kcal/mol) |
| --- | --- | --- |
| [CH2]S(=O)(=O)c1ccc(C(C)C)nn1 | [CH2-]S(=O)(=O)c1ccc(C(C)C)nn1 | 58.4 |